## Bond dissociation enthalpy by substituent (calculated, isolated molecules, 298.15 K, ±0.02 eV)

substituent	molecule	product	bond dissociation enthalpy (eV)
acetyl	CC(=O)c1cccc(CS(C)(=O)=O)c1	CC(=O)c1[c]ccc(CS(C)(=O)=O)c1 + [H]	4.868
H	CS(=O)(=O)Cc1ccccc1	CS(=O)(=O)Cc1cc[c]cc1 + [H]	4.903
methylthio	CSc1cccc(CS(C)(=O)=O)c1	CSc1[c]ccc(CS(C)(=O)=O)c1 + [H]	4.907
diazomethyl	CS(=O)(=O)Cc1cccc(C=[N+]=[N-])c1	CS(=O)(=O)Cc1cc[c]c(C=[N+]=[N-])c1 + [H]	4.918
hydroperoxy	CS(=O)(=O)Cc1cccc(OO)c1	CS(=O)(=O)Cc1cc[c]c(OO)c1 + [H]	4.994